# Reaction enthalpies from bond strengths (calculated, isolated molecules, 298.15 K, bond dissociation enthalpies in kcal/mol, machine-learned potential, ±0.4 kcal/mol)

COCC=CC#N + S -> N#CC=CCS + CO; broken C-O in COCC=CC#N 68.4, S-H in S 90.9; formed C-S in N#CC=CCS 57.7, O-H in CO 104.7; ΔH 159.3 - 162.4 = -3.1 kcal/mol

N#CC=CCCl + C -> CCCl + C=CC#N; broken C-C in N#CC=CCCl 101.3, C-H in C 104.7; formed C-C in CCCl 89.2, C-H in C=CC#N 113.4; ΔH 206.0 - 202.6 = 3.4 kcal/mol